**Geometry (computed, gas phase, Å, at the energy minimum)**

36
C12H21NS2
C -1.3529 -0.4207 0.0321
C -0.2800 -0.0960 3.6480
C -2.2252 -0.9194 -2.2409
H 0.0722 -1.3644 1.3486
C -0.6531 0.5701 -3.8894
C 2.2612 0.4218 1.2543
H -0.6844 0.5503 4.4265
H 3.1504 1.2001 3.0440
H -0.6580 -1.1033 3.8257
C 0.2524 -0.4939 -1.9183
H 1.5800 1.8966 2.7209
H 2.6996 -0.5773 1.3208
H 1.6896 -1.3844 -0.6269
C -0.2191 -0.3479 1.0578
H -1.8414 0.3306 2.3035
C 1.3638 -0.3720 -0.8910
H -2.7505 0.0098 -2.0101
H 2.9755 1.0395 0.7012
S -1.7751 -0.8974 -3.9881
H 0.6007 -1.1696 -2.7011
H -0.5269 1.4646 2.1860
H 2.2147 0.1277 -1.3573
H 0.6755 1.3684 0.1699
H -0.8413 -2.1558 -1.1297
H -2.2169 -0.9223 0.4769
C 2.1521 0.9702 2.6714
C -1.0192 -1.0896 -1.2993
N -0.0367 0.7729 -2.5948
C 0.9893 0.3423 0.4082
H -1.6809 0.6094 -0.1649
H -1.2064 1.4654 -4.1637
H 0.1104 0.3841 -4.6437
H -0.6420 1.3428 -2.0180
S 1.5159 -0.2249 3.8678
C -0.7500 0.4001 2.2898
H -2.9433 -1.7278 -2.1160
SMILES: C1C[C@H]2C[C@H]3CSCN[C@H]3C[C@@H]2CCS1

36
C12H21NS2
H -2.1536 1.3930 -0.3565
H 1.1108 -1.3158 1.0740
N -2.3597 0.1856 -1.9939
C -3.0613 -0.7952 0.7936
H 3.0164 -0.9921 2.2909
H -4.1888 0.8862 -1.3498
H 4.1835 -0.5202 -1.4972
C 1.6960 0.6177 1.7459
C -1.6229 0.5323 -0.7798
H 2.4248 1.4061 -0.9741
H 0.0354 1.9142 -0.6083
H -1.3106 -1.5048 -0.1655
H 0.6218 -1.0175 -1.1083
C -3.7588 -0.0406 -1.7304
C 2.2299 0.3551 -1.1985
C -0.6605 -0.1625 1.3753
C 0.7979 -0.2832 0.8884
H 1.7608 1.6232 1.3226
C -1.6456 -0.5665 0.2893
H -0.8640 0.8758 1.6622
C -0.1808 0.9590 -1.0940
C 3.4210 -0.4741 -0.7200
H -1.9543 -0.6447 -2.4126
H 1.2154 0.7249 2.7228
H 3.1328 -1.5031 -0.4945
H -0.0973 1.1362 -2.1677
S -4.1425 -1.3759 -0.5393
H -4.2757 -0.3108 -2.6484
C 0.8681 -0.0569 -0.6435
S 4.3028 0.2351 0.6860
H -3.4704 0.1220 1.2253
H 2.1647 0.2823 -2.2875
H -0.7928 -0.7640 2.2776
C 3.0917 0.0603 2.0087
H 3.5523 0.5866 2.8454
H -3.0861 -1.5679 1.5618
SMILES: C1C[C@H]2C[C@H]3CSCN[C@@H]3C[C@H]2CCS1

36
C12H21NS2
H -1.1420 -2.0001 2.2771
H 1.1205 0.5360 -3.5472
H -1.2983 -2.0729 -0.6041
H -3.0526 -1.6897 3.6226
C -1.3675 1.3706 2.5391
H -1.1009 1.9499 -0.1237
H -3.5969 -0.4495 2.4860
H -2.3544 -0.0997 0.4365
H -0.7465 2.1683 2.9466
C -0.6150 0.5976 1.4638
H 0.1841 -1.7658 0.2805
H -2.2634 1.8315 2.1135
C 0.6228 0.8231 -0.7541
H 1.1142 -1.9954 -1.8655
C -0.6778 -1.2766 -0.1884
C 1.4876 -0.4603 -3.2975
C 2.0354 0.4578 -0.2689
C 0.5414 -1.2078 -2.3603
H 0.3745 2.3699 0.7306
H 0.7448 1.5457 -1.5665
S -1.8487 0.3279 3.9350
H 2.1026 -0.5903 0.0280
C -1.4586 -0.5454 0.8892
C -2.7192 -0.9222 2.9283
H 4.1006 0.6934 -0.8669
S 3.1987 -0.3675 -2.7145
N -1.9349 -1.5118 1.8753
C 3.1066 0.7637 -1.3100
C -0.1969 1.5283 0.3298
H 2.9832 1.7851 -1.6747
H 0.2778 0.1583 1.9245
H 2.2679 1.0493 0.6214
H -1.0682 0.0790 -1.7844
H 1.5846 -1.0055 -4.2363
C -0.1841 -0.3607 -1.3074
H -0.2214 -1.7143 -2.9573
SMILES: C1C[C@H]2C[C@H]3NCSC[C@@H]3C[C@H]2CCS1

29
C9H17N3
C 1.4942 -0.4752 1.7839
H -0.2689 1.1445 0.5139
H 1.8105 -1.3853 2.2971
N 2.3014 1.5100 0.5971
H 1.1945 -1.4302 -0.0978
C 1.5298 1.2152 -0.6086
H 1.2960 2.1527 -1.1133
C -1.4858 -1.1636 -0.5167
H -1.4991 -2.0557 -1.1439
H 3.3227 -0.3602 0.6672
H 3.1129 2.0640 0.3621
H -0.1598 -0.3911 -2.1037
N -2.8618 -0.6781 -0.3840
C 2.7172 0.3025 1.3058
H -1.7198 1.7366 -1.0260
H 2.0822 0.5781 -1.3182
H 0.9349 0.1375 2.4955
H -1.2607 -0.9180 1.6262
H -3.1672 -0.3557 -2.4138
C 0.6202 -0.7883 0.5843
N -1.7201 0.9585 -1.6750
H -2.9205 -0.1309 0.4685
H 3.3350 0.5998 2.1524
H -3.8217 0.9264 -1.3821
C -2.9905 0.2384 -1.5163
C -0.7490 -1.4284 0.8044
C -0.7021 -0.0055 -1.2372
C 0.2730 0.4876 -0.1795
H -0.6974 -2.4859 1.0577
SMILES: C1C[C@H]2C[C@H]3NCN[C@H]3[C@@H]2CN1

29
C9H17N3
H 1.3004 -0.3107 0.0533
N 0.1153 0.2440 -2.5596
H -0.0201 -1.9489 -1.1364
H 1.1895 2.2512 1.4098
H -2.3501 -0.2932 -0.1303
H 2.1787 1.4408 3.1834
N 1.2291 -0.4041 2.6840
C -0.9357 -0.7622 -2.6290
H -0.6960 -1.4709 -3.4208
H 0.3060 0.6157 -3.4795
C -0.2831 1.3249 -1.6715
C -0.4785 0.8275 -0.2473
C 0.0996 -0.1292 1.8050
H 1.6661 -1.2634 2.3708
H -1.9169 -0.3169 -2.8615
H 0.4879 2.0961 -1.6804
N 1.6983 1.4215 1.1248
H -1.7429 -2.2644 -1.3018
H -0.3322 -2.1064 1.0500
H -1.2248 1.7892 -2.0062
C -0.8529 -1.1647 1.2380
H -0.4910 0.6660 2.2770
H -1.6993 -1.3794 1.8868
C 0.7382 0.4735 0.5745
H 3.1601 0.3258 2.2255
C -1.2815 -0.5168 -0.1277
H -1.0302 1.6041 0.2945
C 2.1567 0.7238 2.3646
C -0.9905 -1.4728 -1.2899
SMILES: C1C[C@H]2C[C@H]3NCN[C@@H]3[C@H]2CN1

32
C10H19N3
H -1.7350 -0.0033 1.6097
H 2.0513 -0.0282 -1.5085
N -0.6814 0.0998 -2.3522
H -1.7385 1.7232 -3.0754
H -0.3364 1.8794 0.5303
C 2.6804 -1.0449 1.0344
C 1.6027 -0.0221 0.6113
H 2.4323 -2.7662 2.3782
C -0.8445 1.0941 -0.0415
C -1.9508 0.7339 -2.6631
H 3.6404 -0.5800 1.2503
H -0.8430 -0.8718 -2.1142
H -1.1871 -1.0250 0.2877
C 2.0855 -1.7417 2.2569
N 0.6566 -1.7040 1.9592
C 0.0433 0.7482 -1.2575
H 2.3365 -1.1806 3.1681
C -0.9451 -0.1288 0.8651
H 0.4632 0.3625 2.4034
H -3.1508 0.0201 -1.1901
N -2.8588 0.9242 -1.5432
C -2.1865 1.6757 -0.4905
H -2.4504 0.1477 -3.4317
H 0.8750 -1.2123 -0.9869
H 0.0924 -1.9651 2.7575
H 2.8308 -1.7713 0.2356
H -2.0205 2.6833 -0.8832
H 0.4426 1.6858 -1.6585
H -2.8574 1.7726 0.3645
H 1.9520 0.9965 0.7864
C 1.1964 -0.1754 -0.8475
C 0.4049 -0.3262 1.5456
SMILES: C1C[C@H]2C[C@H]3NCNC[C@H]3C[C@H]2N1